## Conformers (calculated, isolated molecules, atoms numbered as in the SMILES, hydrogens last, machine-learned potential, ±0.004 eV)

### NC(=O)n1nnc([N+](=O)[O-])c1OC/N=C\c1ccccc1

conformer: shape | energy above the lowest (eV)
- 1: H22-N1-C2-O3 178°; N1-C2-N4-N5 1°; N6-C7-N8-O9 -172°; C7-C11-O12-C13 -78°; C11-O12-C13-N14 -47° | 0.000
- 2: H22-N1-C2-O3 -2°; N1-C2-N4-N5 -3°; N6-C7-N8-O9 4°; C7-C11-O12-C13 -73°; C11-O12-C13-N14 -44° | 0.001
- 3: H22-N1-C2-O3 4°; N1-C2-N4-N5 4°; N6-C7-N8-O9 154°; C7-C11-O12-C13 -29°; C11-O12-C13-N14 -42° | 0.008

### CC[C@H]1CCC[C@@H](Cc2ccccc2)N1

- 1: C1-C2-C3-C4 65°; C6-C7-C8-C9 -178°; C7-C8-C9-C10 77°; C2 on C3 equatorial; C8 on C7 equatorial | 0.000
- 2: C1-C2-C3-C4 175°; C6-C7-C8-C9 -66°; C7-C8-C9-C10 -75°; C2 on C3 equatorial; C8 on C7 equatorial | 0.040
- 3: C1-C2-C3-C4 172°; C6-C7-C8-C9 65°; C7-C8-C9-C10 -92°; C2 on C3 equatorial; C8 on C7 equatorial | 0.064
- 4: C1-C2-C3-C4 63°; C6-C7-C8-C9 63°; C7-C8-C9-C10 -93°; C2 on C3 equatorial; C8 on C7 equatorial | 0.081
- 5: C1-C2-C3-C4 172°; C6-C7-C8-C9 -63°; C7-C8-C9-C10 -73°; C2 on C3 equatorial; C8 on C7 equatorial | 0.084

### ClC[C@H]1C=CCC[C@H]1c1ccccc1

- 1: Cl1-C2-C3-C4 61°; C7-C8-C9-C10 21° | 0.000
- 2: Cl1-C2-C3-C4 172°; C7-C8-C9-C10 77° | 0.006
- 3: Cl1-C2-C3-C4 -61°; C7-C8-C9-C10 30° | 0.023
- 4: Cl1-C2-C3-C4 -45°; C7-C8-C9-C10 -107° | 0.177

### ClC[C@H]1C=CCC[C@@H]1c1ccccc1

- 1: Cl1-C2-C3-C4 -62°; C7-C8-C9-C10 -57° | 0.000
- 2: Cl1-C2-C3-C4 168°; C7-C8-C9-C10 86° | 0.063
- 3: Cl1-C2-C3-C4 60°; C7-C8-C9-C10 84° | 0.099
- 4: Cl1-C2-C3-C4 -66°; C7-C8-C9-C10 88° | 0.124
- 5: Cl1-C2-C3-C4 164°; C7-C8-C9-C10 -65° | 0.128